Calculated bonds broken and formed (isolated molecules, 298.15 K, bond dissociation enthalpies in kJ/mol, from a machine-learned potential, ±2 kJ/mol)

Nc1cc(C2CC2)on1 + chlorine (ClCl) -> Nc1cc(C2CC2Cl)on1 + hydrogen chloride (Cl); broken C-H in Nc1cc(C2CC2)on1 454.8, Cl-Cl in chlorine (ClCl) 242.0; formed C-Cl in Nc1cc(C2CC2Cl)on1 385.2, H-Cl in hydrogen chloride (Cl) 431.1; ΔH 696.8 - 816.3 = -119.5 kJ/mol

Nc1cc(C=O)no1 + chloromethane (CCl) -> CC(=O)c1cc(N)on1 + hydrogen chloride (Cl); broken C-H in Nc1cc(C=O)no1 388.6, C-Cl in chloromethane (CCl) 349.7; formed C-C in CC(=O)c1cc(N)on1 371.4, H-Cl in hydrogen chloride (Cl) 431.1; ΔH 738.3 - 802.5 = -64.2 kJ/mol